Calculated geometry and vibrations (isolated molecules, Å, at the energy minimum):

OOC/C=C\B(O)O, C3H7BO4:

Harmonic vibrations (cm^-1): 75, 126, 150, 177, 238, 321, 342, 404, 426, 476, 590, 603, 689, 762, 803, 810, 849, 972, 1026, 1030, 1036, 1073, 1116, 1234, 1292, 1325, 1362, 1375, 1428, 1455, 1499, 1675, 3062, 3115, 3133, 3155, 3718, 3762, 3856
Zero-point energy: 302.3 kJ/mol
Entropy at 298.15 K (vibrations below 60 cm^-1 counted as 60): 378.4 J/(mol K)
Rotational constants (GHz): 3.707, 1.277, 1.054

15
C3H7BO4
O 0.117 -1.402 1.744
O 1.179 -1.866 0.874
C 1.369 -0.861 -0.127
C 0.211 -0.774 -1.073
C -0.716 0.195 -1.061
B -0.795 1.418 -0.077
O -1.250 2.593 -0.595
O -0.474 1.365 1.243
H -0.639 -1.880 1.380
H 2.267 -1.208 -0.638
H 1.585 0.093 0.353
H 0.151 -1.571 -1.807
H -1.479 0.144 -1.832
H -1.291 3.278 0.076
H -0.235 0.477 1.540

CS(=O)(=O)CC(=O)/C=C/c1ccc(N)cc1, C11H13NO3S:

Harmonic vibrations (cm^-1): 22, 28, 39, 60, 106, 134, 149, 172, 196, 205, 264, 307, 315, 325, 354, 364, 405, 415, 451, 463, 495, 509, 542, 570, 576, 641, 656, 718, 741, 801, 811, 826, 838, 860, 869, 901, 926, 956, 974, 981, 992, 995, 1030, 1086, 1114, 1148, 1187, 1199, 1235, 1242, 1291, 1311, 1322, 1338, 1359, 1362, 1366, 1377, 1450, 1458, 1463, 1474, 1559, 1622, 1652, 1666, 1676, 1700, 3066, 3087, 3154, 3171, 3173, 3174, 3175, 3185, 3186, 3189, 3199, 3580, 3688
Zero-point energy: 596.1 kJ/mol
Entropy at 298.15 K (vibrations below 60 cm^-1 counted as 60): 531.9 J/(mol K)
Rotational constants (GHz): 1.197, 0.190, 0.173

29
C11H13NO3S
C 3.555 -1.454 2.891
S 3.187 -1.481 1.167
O 4.208 -2.227 0.494
O 2.884 -0.144 0.746
C 1.687 -2.443 1.059
C 0.523 -1.824 1.817
O 0.396 -2.095 3.000
C -0.411 -0.929 1.140
C -0.225 -0.439 -0.101
C -1.087 0.496 -0.804
C -0.710 0.938 -2.076
C -1.488 1.832 -2.793
C -2.680 2.317 -2.253
N -3.498 3.166 -2.983
C -3.070 1.879 -0.980
C -2.287 0.990 -0.271
H 4.434 -0.821 2.986
H 2.712 -1.037 3.434
H 3.771 -2.466 3.221
H 1.905 -3.419 1.487
H 1.519 -2.544 -0.011
H -1.255 -0.637 1.750
H 0.666 -0.727 -0.646
H 0.215 0.576 -2.506
H -1.174 2.157 -3.776
H -3.040 3.687 -3.710
H -4.126 3.733 -2.440
H -3.997 2.241 -0.554
H -2.614 0.674 0.710

COC[C@@H](O)[C@@H](O)C=O, C5H10O4:

Harmonic vibrations (cm^-1): 59, 71, 104, 135, 200, 211, 235, 314, 343, 367, 411, 457, 466, 505, 659, 767, 834, 921, 964, 996, 1051, 1118, 1142, 1172, 1175, 1191, 1225, 1242, 1280, 1300, 1320, 1382, 1388, 1407, 1428, 1460, 1482, 1502, 1510, 1525, 1763, 3004, 3007, 3009, 3032, 3067, 3073, 3074, 3146, 3708, 3783
Zero-point energy: 412.6 kJ/mol
Entropy at 298.15 K (vibrations below 60 cm^-1 counted as 60): 415.1 J/(mol K)
Rotational constants (GHz): 3.305, 0.896, 0.776

19
C5H10O4
C -0.034 0.257 -2.891
O -0.062 0.549 -1.511
C 0.807 -0.292 -0.777
C 0.689 0.126 0.672
O 0.912 1.515 0.811
C -0.689 -0.242 1.239
O -0.923 -1.616 1.099
C -0.773 0.156 2.690
O -1.035 -0.661 3.544
H 0.970 0.399 -3.301
H -0.723 0.937 -3.381
H -0.349 -0.773 -3.075
H 0.525 -1.341 -0.892
H 1.838 -0.152 -1.118
H 1.454 -0.393 1.253
H 0.524 1.926 0.031
H -1.439 0.338 0.687
H -1.114 -1.942 1.990
H -0.577 1.208 2.932